Enthalpies of isomers of C11H13FSi (computed, isolated molecules, 298.15 K, from a machine-learned potential, ±2 kJ/mol)

isomer: ΔH relative to the lowest isomer listed (kJ/mol)
Fc1ccc([C@@H]2CCC=C2[SiH3])cc1: 0.0
Fc1ccc(/C=C/[C@@H]2C[C@H]2[SiH3])cc1: 82.3